Computed forces (±0.009 eV/Å), one bond to hydrogen stretched or pressed. Atoms in the order of the SMILES, hydrogens last

molecule	bond	relaxed length (Å)	length (Å)	force on H, away from its neighbour (eV/Å)	energy above the relaxed shape (eV)
C#CC[C@@H]1CC[C@@H](C2CC2)CC1	C4–H16	1.09	1.01	3.55	0.14